Electron affinities of radicals, calculated (gas phase, 298.15 K, ±0.5 kcal/mol)

radical	anion	electron affinity (kcal/mol)
CC(=O)NN1CCO[C](C#N)C1	CC(=O)NN1CCO[C-](C#N)C1	41.3
[CH2]C(=O)NN1CCOC(Br)C1	[CH2-]C(=O)NN1CCOC(Br)C1	46.2
[CH2]C(=O)NN1CCOC(C#N)C1	[CH2-]C(=O)NN1CCOC(C#N)C1	49.0
CC(=O)[N]N1CCOC(Br)C1	CC(=O)[N-]N1CCOC(Br)C1	51.8
CC(=O)[N]N1CCOC(C#N)C1	CC(=O)[N-]N1CCOC(C#N)C1	56.3